Computed positions (Å), relaxed molecules. Atoms in no particular order

{"atoms": ["C", "H", "H", "O", "O", "O", "C", "H", "H", "H", "C", "C", "H", "S", "H", "C", "H", "C"],
 "positions": [[0.405, 0.113, 0.237], [2.392, 1.695, 1.372], [-1.638, 0.448, -0.247], [-0.692, 1.3, 1.985], [1.467, -0.125, -0.291], [-0.822, 0.043, -2.713], [-1.942, -0.839, -2.591], [1.544, 2.053, 2.902], [-2.039, -1.563, -3.389], [-2.859, -0.367, -2.261], [0.37, 0.963, 1.517], [-0.923, -0.372, -0.281], [-1.29, -1.127, 0.42], [2.414, -0.155, 2.915], [-0.091, -1.72, -1.811], [-0.816, -0.929, -1.666], [2.821, -0.734, 1.782], [1.7, 1.317, 2.12]]}

Bonds of each atom but hydrogen, with their lengths:
C1: O5 1.210, C11 1.537, C12 1.506
O4: C11 1.208
O5: C1 1.210
O6: C7 1.431, C16 1.429
C7: O6 1.431, H9 1.082, H10 1.083, C16 1.460
C11: C1 1.537, O4 1.208, C18 1.503
C12: C1 1.506, H3 1.088, H13 1.094, C16 1.497
S14: H17 1.336, C18 1.819
C16: O6 1.429, C7 1.460, C12 1.497, H15 1.083
C18: H2 1.087, H8 1.085, C11 1.503, S14 1.819

Double bonds: C1=O5, O4=C11

SMILES: O=C(CS)C(=O)C[C@H]1CO1

Atoms in the order of the SMILES: O4, C11, C18, S14, C1, O5, C12, C16, C7, O6


{"atoms": ["S", "C", "H", "C", "H", "O", "C", "Cl", "C", "H", "H", "C", "H", "C", "H", "H", "C", "H", "H", "O", "H", "H", "C", "H", "H"],
 "positions": [[0.963, -0.018, 1.765], [2.254, 1.188, 1.822], [0.475, 1.582, -2.324], [-1.273, 0.375, -2.182], [2.793, 0.984, 2.744], [1.575, -1.311, 1.643], [0.095, 0.358, 0.248], [-3.043, -2.321, 0.615], [0.218, 0.522, -2.228], [-1.9, 0.281, 1.025], [1.819, 2.183, 1.851], [-1.358, -1.723, 0.604], [-3.031, -0.074, -1.14], [0.885, -0.063, -0.986], [1.921, 0.27, -0.923], [-0.014, 1.447, 0.263], [-1.325, -0.235, 0.254], [0.61, 0.035, -3.122], [-1.817, 0.566, -3.099], [0.072, 0.249, 2.859], [0.907, -1.151, -1.039], [2.916, 1.062, 0.97], [-1.957, 0.033, -1.088], [-0.82, -2.323, -0.124], [-0.964, -1.914, 1.595]]}

Bonds of each atom but hydrogen, with their lengths:
S1: C2 1.768, O6 1.436, C7 1.788, O20 1.436
C2: S1 1.768, H5 1.087, H11 1.086, H22 1.086
C4: C9 1.499, H19 1.083, C23 1.335
O6: S1 1.436
C7: S1 1.788, C14 1.524, H16 1.095, C17 1.539
Cl8: C12 1.788
C9: H3 1.095, C4 1.499, C14 1.526, H18 1.091
C12: Cl8 1.788, C17 1.529, H24 1.086, H25 1.083
C14: C7 1.524, C9 1.526, H15 1.090, H21 1.090
C17: C7 1.539, H10 1.091, C12 1.529, C23 1.507
O20: S1 1.436
C23: C4 1.335, H13 1.081, C17 1.507

Double bonds: S1=O6, S1=O20, C4=C23

SMILES: CS(=O)(=O)[C@H]1CCC=C[C@H]1CCl

Atoms in the order of the SMILES: C2, S1, O6, O20, C7, C14, C9, C4, C23, C17, C12, Cl8


{"atoms": ["H", "N", "C", "H", "O", "H", "H", "O", "N", "O", "H", "C", "C", "C", "O", "C", "H", "C"],
 "positions": [[-2.207, -2.186, -0.299], [2.241, -0.206, 1.193], [0.918, 0.532, -0.798], [2.994, 2.103, 0.997], [3.122, 0.126, 1.971], [-0.617, -0.327, -1.917], [0.818, 1.297, 1.218], [2.504, 1.927, 0.186], [-3.637, -0.195, -2.265], [1.859, -1.338, 0.985], [-3.117, -1.081, 0.735], [1.547, 0.979, 0.477], [-1.166, -0.395, 0.206], [-0.272, -0.064, -0.926], [-0.912, -0.148, 1.364], [-2.46, -1.137, -0.13], [1.514, 0.735, -1.678], [-3.132, -0.622, -1.318]]}

Bonds of each atom but hydrogen, with their lengths:
N2: O5 1.221, O10 1.213, C12 1.549
C3: C12 1.490, C14 1.337, H17 1.082
O5: N2 1.221
O8: H4 0.964, C12 1.378
N9: C18 1.155
O10: N2 1.213
C12: N2 1.549, C3 1.490, H7 1.087, O8 1.378
C13: C14 1.480, O15 1.211, C16 1.529
C14: C3 1.337, H6 1.082, C13 1.480
O15: C13 1.211
C16: H1 1.092, H11 1.088, C13 1.529, C18 1.459
C18: N9 1.155, C16 1.459

Double bonds: N2=O10, C3=C14, C13=O15
Triple bond: N9#C18

SMILES: N#CCC(=O)/C=C\[C@H](O)[N+](=O)[O-]

Atoms in the order of the SMILES: N9, C18, C16, C13, O15, C14, C3, C12, O8, N2, O10, O5


{"atoms": ["H", "O", "H", "H", "O", "C", "H", "O", "H", "N", "C", "O", "H", "N", "C", "H", "H", "H", "C", "C", "H", "C"],
 "positions": [[0.902, 2.257, -0.105], [-1.607, 0.358, -0.19], [2.173, -1.422, -0.934], [2.47, -0.284, 0.414], [2.307, 2.135, -1.736], [-0.922, 1.324, 0.095], [-2.346, 2.88, 0.294], [0.054, -2.497, -1.19], [-1.808, 2.185, 1.817], [2.079, 0.965, -1.922], [-1.476, 2.514, 0.834], [0.782, -1.357, 0.604], [-0.691, -2.916, 1.889], [0.406, 1.388, -0.213], [1.022, 0.399, -1.035], [0.287, -0.06, -1.698], [-1.566, -3.61, 0.492], [-0.755, 3.319, 0.952], [1.72, -0.711, -0.246], [-1.111, -2.718, 0.907], [-1.86, -1.933, 1.0], [-0.059, -2.216, -0.027]]}

Bonds of each atom but hydrogen, with their lengths:
O2: C6 1.218
O5: N10 1.206
C6: O2 1.218, C11 1.506, N14 1.365
O8: C22 1.202
N10: O5 1.206, C15 1.491
C11: C6 1.506, H7 1.087, H9 1.088, H18 1.087
O12: C19 1.421, C22 1.358
N14: H1 1.006, C6 1.365, C15 1.426
C15: N10 1.491, N14 1.426, H16 1.091, C19 1.530
C19: H3 1.088, H4 1.086, O12 1.421, C15 1.530
C20: H13 1.086, H17 1.084, H21 1.089, C22 1.494
C22: O8 1.202, O12 1.358, C20 1.494

Double bonds: O2=C6, O5=N10, O8=C22

SMILES: CC(=O)N[C@H](COC(C)=O)N=O

Atoms in the order of the SMILES: C11, C6, O2, N14, C15, C19, O12, C22, C20, O8, N10, O5


{"atoms": ["H", "H", "C", "C", "C", "H", "H", "H", "H", "C", "O", "N", "H", "F", "H", "H", "C", "C", "H", "H", "C", "C", "C", "C", "C", "H"],
 "positions": [[2.662, 1.528, 3.737], [-1.03, 0.544, -0.235], [1.276, 0.876, 2.231], [-0.288, 0.239, 0.488], [-0.518, -2.217, -0.125], [1.252, -2.487, 1.778], [-0.959, 1.027, -4.355], [-1.148, -1.318, -3.752], [2.411, 2.686, 2.43], [0.045, -1.111, 0.662], [-2.909, -0.623, -1.481], [-1.291, -2.198, -1.134], [-0.202, -3.205, 0.209], [-0.998, 1.716, -2.472], [1.176, 2.472, 3.66], [2.329, -0.749, 3.153], [-1.823, -1.078, -1.76], [-1.422, 0.773, -3.403], [0.057, -0.611, -2.689], [0.056, 2.247, 1.115], [1.92, 1.947, 3.062], [-1.003, -0.598, -2.943], [0.99, -1.447, 1.633], [1.599, -0.467, 2.406], [0.325, 1.209, 1.262], [-2.504, 0.847, -3.477]]}

Bonds of each atom but hydrogen, with their lengths:
C3: C21 1.501, C24 1.392, C25 1.398
C4: H2 1.080, C10 1.401, C25 1.384
C5: C10 1.470, N12 1.271, H13 1.090
C10: C4 1.401, C5 1.470, C23 1.396
O11: C17 1.210
N12: C5 1.271, C17 1.389
F14: C18 1.391
C17: O11 1.210, N12 1.389, C22 1.517
C18: H7 1.089, F14 1.391, C22 1.506, H26 1.087
C21: H1 1.087, C3 1.501, H9 1.089, H15 1.089
C22: H8 1.093, C17 1.517, C18 1.506, H19 1.090
C23: H6 1.082, C10 1.396, C24 1.389
C24: C3 1.392, H16 1.082, C23 1.389
C25: C3 1.398, C4 1.384, H20 1.082

Double bonds: C5=N12, O11=C17
Aromatic bonds: C3:C24, C3:C25, C4:C10, C4:C25, C10:C23, C23:C24

SMILES: Cc1ccc(/C=N\C(=O)CCF)cc1

Atoms in the order of the SMILES: C21, C3, C24, C23, C10, C5, N12, C17, O11, C22, C18, F14, C4, C25


{"atoms": ["H", "C", "H", "H", "N", "C", "C", "H", "H", "C", "C", "C", "H", "H", "H", "N", "C", "O", "H", "C", "C", "C", "C", "C", "H", "C"],
 "positions": [[-1.947, -0.474, -0.442], [0.069, 1.867, -1.442], [0.633, 0.341, -2.903], [-1.277, 1.648, -2.968], [0.232, -4.965, 2.207], [0.196, -4.049, 1.499], [0.077, 0.468, -1.981], [-0.922, 2.557, 3.111], [-2.062, 2.028, 0.659], [1.238, -1.478, -0.972], [-1.048, -1.064, -0.34], [0.076, -0.714, -1.085], [2.114, -1.209, -1.548], [2.186, -3.163, -0.035], [0.626, 2.594, -2.021], [-1.134, 1.287, -2.033], [0.906, 2.551, 1.941], [1.188, 2.357, 0.623], [1.749, 2.748, 2.577], [-0.425, 2.449, 2.164], [-1.022, 2.173, 0.891], [-1.012, -2.16, 0.51], [1.286, -2.573, -0.124], [0.156, -2.915, 0.621], [-1.883, -2.437, 1.087], [-0.002, 2.13, -0.001]]}

Bonds of each atom but hydrogen, with their lengths:
C2: C7 1.499, H15 1.084, N16 1.460, C26 1.467
N5: C6 1.158
C6: N5 1.158, C24 1.435
C7: C2 1.499, H3 1.084, C12 1.483, N16 1.463
C10: C12 1.395, H13 1.082, C23 1.386
C11: H1 1.080, C12 1.393, C22 1.387
C12: C7 1.483, C10 1.395, C11 1.393
N16: C2 1.460, H4 1.012, C7 1.463
C17: O18 1.362, H19 1.074, C20 1.353
O18: C17 1.362, C26 1.363
C20: H8 1.075, C17 1.353, C21 1.433
C21: H9 1.075, C20 1.433, C26 1.356
C22: C11 1.387, C24 1.395, H25 1.081
C23: C10 1.386, H14 1.080, C24 1.396
C24: C6 1.435, C22 1.395, C23 1.396
C26: C2 1.467, O18 1.363, C21 1.356

Triple bond: N5#C6
Aromatic bonds: C10:C12, C10:C23, C11:C12, C11:C22, C17:O18, C17:C20, O18:C26, C20:C21, C21:C26, C22:C24, C23:C24

SMILES: N#Cc1ccc([C@H]2N[C@H]2c2ccco2)cc1

Atoms in the order of the SMILES: N5, C6, C24, C22, C11, C12, C7, N16, C2, C26, C21, C20, C17, O18, C10, C23